One bond to hydrogen stretched or pressed: computed positions (Å) and forces (eV/Å, ±0.009); atoms in the order of the SMILES, hydrogens last

molecule	bond	relaxed length (Å)	length (Å)	force on H, away from its neighbour (eV/Å)	energy above the relaxed shape (eV)
O=[N+]([O-])/C=C/C=C\Cl	C5–H10	1.081	0.995	3.918	0.155

O=[N+]([O-])/C=C/C=C\Cl

{"atoms": ["O", "N", "O", "C", "C", "C", "C", "Cl", "H", "H", "H", "H"],
 "positions": [[-0.238, -2.699, 0.872], [-0.714, -1.789, 1.533], [-1.32, -1.924, 2.59], [-0.572, -0.424, 1.062], [0.062, -0.159, -0.082], [0.213, 1.192, -0.568], [0.836, 1.534, -1.703], [1.563, 0.406, -2.773], [-1.027, 0.29, 1.727], [0.438, -0.916, -0.607], [-0.202, 1.999, 0.021], [0.927, 2.558, -2.027]],
 "forces": [[0.023, 0.001, -0.038], [-0.021, 0.034, 0.028], [0.005, -0.007, -0.005], [-0.037, 0.064, 0.041], [-1.431, 2.823, 2.013], [-0.006, 0.064, 0.007], [-0.013, -0.013, 0.038], [-0.006, -0.018, 0.008], [-0.006, -0.002, 0.014], [1.492, -2.958, -2.091], [-0.001, 0.003, -0.008], [-0.001, 0.009, -0.005]]}